## Electron affinities of radicals, calculated (isolated molecules, 298.15 K, from a machine-learned potential, ±0.5 kcal/mol)

| radical | anion | electron affinity (kcal/mol) |
| --- | --- | --- |
| CC[C](N)C(=O)OC[N+](=O)[O-] | CC[C-](N)C(=O)OC[N+](=O)[O-] | 35.4 |
| CCC([NH])C(=O)OC[N+](=O)[O-] | CCC([NH-])C(=O)OC[N+](=O)[O-] | 39.3 |
| COC(C)([NH])O | COC(C)([NH-])O | 40.2 |
| NCc1cccc2cc([S])[nH]c12 | NCc1cccc2cc([S-])[nH]c12 | 53.7 |
| [CH2]S(=O)(=O)OCN(C)C | [CH2-]S(=O)(=O)OCN(C)C | 55.0 |
| COC(C)(N)[O] | COC(C)(N)[O-] | 58.3 |
| NCc1cccc2c1[N]C(S)=C2 | NCc1cccc2cc(S)[n-]c12 | 63.3 |
| [CH2]S(=O)(=O)c1cc(C(F)(F)F)c(C=O)o1 | [CH2-]S(=O)(=O)c1cc(C(F)(F)F)c(C=O)o1 | 72.9 |